Dissociation curves (computed, gas phase, molecules kept rigid in the shapes that they have in contact, zero with the same shapes far apart, from a machine-learned potential, ±0.1 kcal/mol)

**F (hydrogen fluoride) and c1ccccc1 (benzene), H···C**

distance (Å): energy (kcal/mol)
- 1.98: -2.4
- 2.18: -4.1
- 2.38: -4.4
- 2.58: -4.2
- 2.78: -3.8
- 3.08: -3.0
- 3.38: -2.4
- 3.88: -1.6
- 4.38: -1.1
- 5.38: -0.5
- 6.38: -0.3
- 8.38: -0.1

**CC(C)(C)C=S and c1ccncc1 (pyridine), S···C**

- 3.68: -2.2
- 3.88: -3.8
- 4.08: -4.1
- 4.28: -3.9
- 4.48: -3.5
- 4.78: -2.8
- 5.08: -2.2
- 5.58: -1.4
- 6.08: -0.9
- 7.08: -0.4
- 8.08: -0.2
- 10.08: -0.1

**O=C(S)CCl and CCl (chloromethane), S···Cl**

- 3.61: -3.2
- 3.81: -4.2
- 4.01: -4.5
- 4.21: -4.3
- 4.41: -3.9
- 4.71: -3.2
- 5.01: -2.5
- 5.51: -1.7
- 6.01: -1.1
- 7.01: -0.5
- 8.01: -0.3
- 10.01: -0.1